Calculated tautomeric equilibria (isolated molecules, 298.15 K, ±0.018 eV)

tautomer A	tautomer B	ΔH (A to B) (eV)	ΔG (A to B) (eV)
NC(=O)c1ccc(Cc2ccccc2)s1	NC(=O)C1C=CC(=Cc2ccccc2)S1	0.505	0.519
NC(=O)c1ccc(Cc2ccccc2)s1	NC(O)=c1ccc(=Cc2ccccc2)s1	1.230	1.227
NC(=O)c1ccc(Cc2ccccc2)s1	N=C(O)C1C=CC(=Cc2ccccc2)S1	1.049	1.076
NC(=O)c1ccc(Cc2ccccc2)s1	N=C(O)c1ccc(Cc2ccccc2)s1	0.492	0.511
NC(=O)c1ccc(F)s1	N=C(O)c1ccc(F)s1	0.510	0.525
NCc1ccc(S)s1	NCC1=CCC(=S)S1	0.374	0.384
Nc1ccc(C(F)(F)F)s1	N=C1CC=C(C(F)(F)F)S1	0.421	0.423
Nc1ccc(C2CC2)s1	N=C1CC=C(C2CC2)S1	0.299	0.302
Nc1ccc(C=O)s1	N=C1C=CC(=CO)S1	0.552	0.560
Nc1ccc(C=O)s1	N=C1C=CC(C=O)S1	0.608	0.599
Nc1ccc(C=O)s1	N=C1CC=C(C=O)S1	0.525	0.513